Reaction enthalpies from bond strengths (calculated, gas phase, 298.15 K, bond dissociation enthalpies in kJ/mol, from a machine-learned potential, ±2 kJ/mol)

CC(C)(C)c1cc(Cl)n[nH]1 + ClCl -> CCl + CC(C)(Cl)c1cc(Cl)n[nH]1: ΔH -91.4 kJ/mol
  broken: C-C in CC(C)(C)c1cc(Cl)n[nH]1 318.2, Cl-Cl in ClCl 242.0
  formed: C-Cl in CCl 349.7, C-Cl in CC(C)(Cl)c1cc(Cl)n[nH]1 301.9

CC(C)(C)c1cc(F)[nH]n1 + N -> NF + CC(C)(C)c1cc[nH]n1: ΔH 194.2 kJ/mol
  broken: F-C in CC(C)(C)c1cc(F)[nH]n1 535.6, N-H in N 448.6
  formed: F-N in NF 291.8, C-H in CC(C)(C)c1cc[nH]n1 498.2